# Computed bond strengths (isolated molecules, 298.15 K, some bonds left out, machine-learned potential, ±1.7 kJ/mol)

## CP(C)C=O

{"bond": "C-P", "radicals_formed": "C[P]C + [CH]=O (formyl radical)", "bond_dissociation_enthalpy_kj_per_mol": 265.8}
{"bond": "C-P", "radicals_formed": "[CH3] (methyl radical) + C[P]C=O", "bond_dissociation_enthalpy_kj_per_mol": 304.7}
{"bond": "C-H", "radicals_formed": "CP(C)[C]=O + [H] (hydrogen atom)", "bond_dissociation_enthalpy_kj_per_mol": 343.5}
{"bond": "C-H", "radicals_formed": "[CH2]P(C)C=O + [H] (hydrogen atom)", "bond_dissociation_enthalpy_kj_per_mol": 406.6}

## CS(=O)C=O

{"bond": "C-S", "radicals_formed": "C[S]=O + [CH]=O (formyl radical)", "bond_dissociation_enthalpy_kj_per_mol": 176.8}
{"bond": "C-S", "radicals_formed": "[CH3] (methyl radical) + O=C[S]=O", "bond_dissociation_enthalpy_kj_per_mol": 216.0}
{"bond": "C-H", "radicals_formed": "[CH2]S(=O)C=O + [H] (hydrogen atom)", "bond_dissociation_enthalpy_kj_per_mol": 419.2}

## C[Si](C)(C)C=O

{"bond": "C-Si", "radicals_formed": "C[Si](C)C + [CH]=O (formyl radical)", "bond_dissociation_enthalpy_kj_per_mol": 311.7}
{"bond": "C-H", "radicals_formed": "C[Si](C)(C)[C]=O + [H] (hydrogen atom)", "bond_dissociation_enthalpy_kj_per_mol": 328.1}
{"bond": "C-Si", "radicals_formed": "[CH3] (methyl radical) + C[Si](C)C=O", "bond_dissociation_enthalpy_kj_per_mol": 372.8}
{"bond": "C-H", "radicals_formed": "[CH2][Si](C)(C)C=O + [H] (hydrogen atom)", "bond_dissociation_enthalpy_kj_per_mol": 420.4}

## N#CC=O

{"bond": "C-H", "radicals_formed": "N#C[C]=O + [H] (hydrogen atom)", "bond_dissociation_enthalpy_kj_per_mol": 380.2}
{"bond": "C-C", "radicals_formed": "[C]#N + [CH]=O (formyl radical)", "bond_dissociation_enthalpy_kj_per_mol": 431.1}